Calculated positions (Å) and forces (eV/Å, ±0.009), distorted molecules. Atoms in the order of the SMILES, hydrogens last

Clc1ccc(CSSCc2ccco2)cc1

Energy above the relaxed shape: 6.829 eV

atom x y z Fx Fy Fz
Cl1 2.106 -2.235 4.613 0.535 -0.505 0.539
C2 1.758 -1.857 2.946 4.704 -1.983 6.264
C3 0.653 -1.366 2.760 -13.402 6.014 -4.922
C4 0.305 -0.882 1.281 -0.611 1.461 4.214
C5 1.388 -0.845 0.375 -6.952 -0.970 -1.019
C6 0.893 -0.521 -1.105 3.771 -0.190 2.373
S7 1.670 1.197 -1.352 1.206 -3.282 -3.845
S8 0.857 2.254 -0.081 -1.719 3.169 3.476
C9 -0.644 3.005 -0.883 -3.270 -4.041 7.502
C10 -1.529 1.887 -1.213 -1.790 -4.774 -4.831
C11 -1.854 1.184 -2.511 -0.689 1.739 7.096
C12 -2.837 0.160 -2.168 3.235 2.544 -6.316
C13 -2.997 0.054 -0.950 1.564 1.184 10.253
O14 -2.062 1.087 -0.264 -2.053 -0.416 -0.223
C15 2.392 -1.665 0.783 5.805 2.052 -4.240
C16 2.729 -1.832 2.067 2.172 -2.617 -1.722
H17 -0.263 -1.129 3.478 2.500 -1.029 -1.280
H18 -0.766 -0.302 1.214 2.979 -1.613 -0.300
H19 -0.153 -0.624 -1.234 -0.903 0.437 0.016
H20 1.419 -1.298 -1.665 0.026 0.589 -0.716
H21 -1.267 3.555 -0.060 1.718 -0.351 -1.414
H22 -0.411 3.487 -1.664 1.734 4.009 -5.580
H23 -1.551 1.520 -3.398 0.875 1.026 -3.435
H24 -3.155 -0.456 -2.898 -1.483 -1.919 -2.079
H25 -3.384 -0.570 -0.123 0.010 0.464 -1.248
H26 3.307 -1.674 0.027 -1.838 -0.588 1.380
H27 3.551 -2.405 2.343 1.876 -0.410 0.062

COC[C@@H](O)/C=C/CN

Energy above the relaxed shape: 1.459 eV

atom x y z Fx Fy Fz
C1 1.637 3.398 -1.422 -1.627 0.155 -0.599
O2 0.430 2.585 -1.205 1.868 1.637 0.536
C3 0.738 1.545 -0.333 1.130 -1.248 0.985
C4 -0.552 0.755 -0.165 0.262 -0.856 -1.308
O5 -1.021 0.344 -1.479 0.245 -0.849 1.806
C6 -0.367 -0.447 0.690 -1.420 -3.342 -4.223
C7 -0.579 -1.771 0.226 1.370 6.178 5.644
C8 -0.448 -2.812 1.199 4.115 -4.393 -1.035
N9 -1.552 -3.718 1.212 -3.306 1.086 1.608
H10 2.077 3.871 -0.540 -0.261 -0.647 0.342
H11 1.280 4.230 -2.025 0.147 -0.106 -0.278
H12 2.367 2.812 -1.970 0.183 -0.072 0.033
H13 1.118 1.870 0.735 -0.580 -0.252 -1.966
H14 1.552 0.884 -0.830 -1.169 0.777 0.983
H15 -1.309 1.387 0.281 -0.186 0.406 0.198
H16 -0.953 1.119 -1.998 0.068 1.156 -0.932
H17 -0.163 -0.252 1.669 0.717 0.197 2.574
H18 -0.951 -1.960 -0.666 -1.386 -0.834 -4.112
H19 0.034 -2.597 2.152 -0.481 0.763 0.166
H20 0.401 -3.496 0.709 -1.138 1.093 0.904
H21 -1.483 -4.521 1.827 0.864 -0.069 -0.179
H22 -2.305 -3.184 1.734 0.588 -0.780 -1.144

CO/C=C\C=C\N(C)C

Energy above the relaxed shape: 6.427 eV

atom x y z Fx Fy Fz
C1 1.201 1.534 -3.735 -1.451 5.244 1.169
O2 0.573 1.145 -2.566 0.795 0.112 3.228
C3 1.070 1.841 -1.480 0.197 1.969 2.935
C4 0.833 1.605 -0.121 -8.526 -13.594 -16.464
C5 0.062 0.235 0.107 2.268 7.146 9.420
C6 -0.167 -0.156 1.498 4.039 10.403 -10.708
N7 -0.412 -1.273 1.796 -6.938 -15.029 6.072
C8 -1.055 -2.318 0.863 -0.385 5.662 -0.563
C9 -1.325 -1.316 3.076 1.482 0.549 -0.002
H10 0.596 1.014 -4.377 -0.408 -0.969 -2.733
H11 2.263 1.451 -3.744 0.709 -0.554 -0.182
H12 0.938 2.786 -3.792 0.916 -3.215 -0.563
H13 1.581 2.840 -1.640 -0.451 -1.311 -0.702
H14 1.173 2.064 0.504 6.583 9.296 12.426
H15 -0.148 -0.423 -0.535 -1.479 -4.371 -5.622
H16 0.329 0.394 2.179 0.882 2.477 2.601
H17 -1.948 -1.653 0.415 1.670 -2.060 0.356
H18 -0.283 -2.535 0.183 0.512 -0.300 -1.468
H19 -1.351 -3.192 1.338 -0.619 -1.118 1.249
H20 -2.352 -0.821 2.852 1.646 -0.956 0.310
H21 -1.418 -2.418 3.428 0.170 2.188 -0.335
H22 -0.692 -0.606 3.750 -1.607 -1.567 -0.426